Conformers (calculated, isolated molecules, atoms numbered as in the SMILES, hydrogens last, machine-learned potential, ±0.004 eV):

C=C[C@H](C[C@@H](C=C)[C@H]1CO1)c1ccc(C)cc1:

| conformer | shape | energy above the lowest (eV) |
| --- | --- | --- |
| 1 | C1-C2-C3-C4 -117°; C2-C3-C4-C5 64°; C3-C4-C5-C6 65°; C4-C5-C6-C7 -117°; C4-C5-C8-C9 -146° | 0.000 |
| 2 | C1-C2-C3-C4 -113°; C2-C3-C4-C5 -177°; C3-C4-C5-C6 178°; C4-C5-C6-C7 -113°; C4-C5-C8-C9 -139° | 0.009 |
| 3 | C1-C2-C3-C4 -120°; C2-C3-C4-C5 64°; C3-C4-C5-C6 71°; C4-C5-C6-C7 -121°; C4-C5-C8-C9 -26° | 0.010 |
| 4 | C1-C2-C3-C4 -115°; C2-C3-C4-C5 180°; C3-C4-C5-C6 174°; C4-C5-C6-C7 -120°; C4-C5-C8-C9 97° | 0.011 |
| 5 | C1-C2-C3-C4 -114°; C2-C3-C4-C5 179°; C3-C4-C5-C6 174°; C4-C5-C6-C7 128°; C4-C5-C8-C9 97° | 0.013 |

FC(F)O[C@H]1[C@@H](CSc2cocn2)OC[C@H]1S:

| conformer | shape | energy above the lowest (eV) |
| --- | --- | --- |
| 1 | F1-C2-O4-C5 56°; C2-O4-C5-C6 121°; C5-C6-C7-S8 -74°; C6-C7-S8-C9 -82°; C7-S8-C9-C10 -121° | 0.000 |
| 2 | F1-C2-O4-C5 -74°; C2-O4-C5-C6 136°; C5-C6-C7-S8 -171°; C6-C7-S8-C9 88°; C7-S8-C9-C10 139° | 0.055 |
| 3 | F1-C2-O4-C5 -161°; C2-O4-C5-C6 125°; C5-C6-C7-S8 -59°; C6-C7-S8-C9 -56°; C7-S8-C9-C10 -109° | 0.055 |
| 4 | F1-C2-O4-C5 -77°; C2-O4-C5-C6 145°; C5-C6-C7-S8 -68°; C6-C7-S8-C9 -78°; C7-S8-C9-C10 -118° | 0.060 |
| 5 | F1-C2-O4-C5 -74°; C2-O4-C5-C6 137°; C5-C6-C7-S8 -172°; C6-C7-S8-C9 80°; C7-S8-C9-C10 174° | 0.067 |

COC(=O)CC#CC[N+](=O)[O-]:

| conformer | shape | energy above the lowest (eV) |
| --- | --- | --- |
| 1 | C1-O2-C3-O4 0°; O2-C3-C5-C6 -173°; C7-C8-N9-O10 -176° | 0.000 |
| 2 | C1-O2-C3-O4 0°; O2-C3-C5-C6 176°; C7-C8-N9-O10 74° | 0.017 |
| 3 | C1-O2-C3-O4 1°; O2-C3-C5-C6 -172°; C7-C8-N9-O10 83° | 0.018 |
| 4 | C1-O2-C3-O4 -1°; O2-C3-C5-C6 -57°; C7-C8-N9-O10 88° | 0.034 |
| 5 | C1-O2-C3-O4 -2°; O2-C3-C5-C6 -70°; C7-C8-N9-O10 -92° | 0.034 |

O=C(c1ccccc1)c1ccc2c(c1)CCCC2:

| conformer | shape | energy above the lowest (eV) |
| --- | --- | --- |
| 1 | O1-C2-C3-C4 -147°; O1-C2-C9-C10 26° | 0.000 |
| 2 | O1-C2-C3-C4 29°; O1-C2-C9-C10 -149° | 0.000 |
| 3 | O1-C2-C3-C4 -30°; O1-C2-C9-C10 150° | 0.002 |

CC(=O)OCCCCOO:

| conformer | shape | energy above the lowest (eV) |
| --- | --- | --- |
| 1 | C1-C2-O4-C5 178°; C2-O4-C5-C6 111°; O4-C5-C6-C7 -73°; C5-C6-C7-C8 -83°; C6-C7-C8-O9 64°; hydrogen bond O10-H···O3 1.84 Å | 0.000 |
| 2 | C1-C2-O4-C5 -173°; C2-O4-C5-C6 137°; O4-C5-C6-C7 -62°; C5-C6-C7-C8 -47°; C6-C7-C8-O9 87°; hydrogen bond O10-H···O3 2.01 Å | 0.055 |
| 3 | C1-C2-O4-C5 -178°; C2-O4-C5-C6 80°; O4-C5-C6-C7 47°; C5-C6-C7-C8 63°; C6-C7-C8-O9 -62° | 0.056 |
| 4 | C1-C2-O4-C5 176°; C2-O4-C5-C6 -75°; O4-C5-C6-C7 -66°; C5-C6-C7-C8 62°; C6-C7-C8-O9 46° | 0.132 |
| 5 | C1-C2-O4-C5 -180°; C2-O4-C5-C6 180°; O4-C5-C6-C7 63°; C5-C6-C7-C8 -179°; C6-C7-C8-O9 -64° | 0.147 |

CC(C)[C@H](N)C(=O)NCCC#N:

| conformer | shape | energy above the lowest (eV) |
| --- | --- | --- |
| 1 | C1-C2-C4-N5 -64°; C2-C4-N5-H21 -41°; C2-C4-C6-O7 -39°; C4-C6-N8-C9 -177°; C6-N8-C9-C10 72° | 0.000 |
| 2 | C1-C2-C4-N5 66°; C2-C4-N5-H21 162°; C2-C4-C6-O7 -77°; C4-C6-N8-C9 177°; C6-N8-C9-C10 -72° | 0.031 |
| 3 | C1-C2-C4-N5 -166°; C2-C4-N5-H21 159°; C2-C4-C6-O7 -73°; C4-C6-N8-C9 -176°; C6-N8-C9-C10 75° | 0.032 |
| 4 | C1-C2-C4-N5 66°; C2-C4-N5-H21 41°; C2-C4-C6-O7 -75°; C4-C6-N8-C9 -174°; C6-N8-C9-C10 -76° | 0.091 |
| 5 | C1-C2-C4-N5 -65°; C2-C4-N5-H21 -87°; C2-C4-C6-O7 105°; C4-C6-N8-C9 169°; C6-N8-C9-C10 -69° | 0.095 |